Computed positions (Å), relaxed positions (Å), forces (kcal/mol/Å, ±0.2) and work on the way back, half of force times distance (kcal/mol), distorted molecules. Atoms in the order of the SMILES, hydrogens last

## CS(=O)(=O)[C@H](Br)CC[SiH3]

Positions:
C1 0.919 3.347 -0.062
S2 -0.335 2.087 0.082
O3 -1.193 2.273 -1.041
O4 -0.794 2.072 1.376
C5 0.618 0.526 -0.167
Br6 1.550 0.445 -1.669
C7 -0.441 -0.585 -0.108
C8 0.314 -1.997 0.060
Si9 -0.981 -3.354 0.217
H10 1.705 3.169 0.669
H11 0.372 4.279 0.143
H12 1.342 3.377 -1.028
H13 1.244 0.559 0.812
H14 -1.037 -0.399 0.866
H15 -1.133 -0.549 -0.876
H16 0.774 -1.982 1.013
H17 0.909 -2.088 -0.729
H18 -0.303 -4.700 0.364
H19 -2.003 -3.154 1.238
H20 -1.787 -3.357 -1.109

Relaxed positions:
C1 0.931 3.356 -0.067
S2 -0.311 2.108 0.043
O3 -1.190 2.229 -1.079
O4 -0.835 2.121 1.379
C5 0.580 0.548 -0.084
Br6 1.639 0.500 -1.705
C7 -0.423 -0.596 -0.028
C8 0.244 -1.962 0.098
Si9 -1.001 -3.362 0.173
H10 1.696 3.165 0.681
H11 0.410 4.284 0.159
H12 1.343 3.377 -1.069
H13 1.280 0.517 0.748
H14 -1.065 -0.409 0.836
H15 -1.052 -0.543 -0.917
H16 0.863 -1.994 0.999
H17 0.913 -2.136 -0.748
H18 -0.309 -4.651 0.363
H19 -1.932 -3.144 1.299
H20 -1.777 -3.406 -1.082

Forces:
C1 -14.6 3.3 28.5
S2 70.9 8.1 -112.8
O3 -16.0 -3.1 -3.7
O4 -39.9 -3.8 98.5
C5 -53.7 14.6 105.6
Br6 49.6 3.4 -68.4
C7 34.7 -22.5 100.6
C8 -115.0 39.7 56.4
Si9 -3.2 -16.2 -46.8
H10 -3.1 2.4 3.6
H11 7.3 -6.5 0.6
H12 5.1 -2.1 -25.5
H13 -16.0 -11.1 -40.9
H14 18.6 -7.3 -33.0
H15 -23.1 2.2 -42.9
H16 26.1 4.4 16.7
H17 64.8 -19.9 -69.2
H18 -8.0 12.9 1.6
H19 1.9 4.1 10.6
H20 13.6 -2.6 20.7

Work:
C1 -0.1
S2 3.1
O3 0.1
O4 0.9
C5 5.6
Br6 3.5
C7 4.5
C8 5.8
Si9 1.1
H10 0.0
H11 0.1
H12 0.5
H13 1.3
H14 0.3
H15 0.0
H16 1.0
H17 1.3
H18 0.3
H19 0.4
H20 0.4

Sum of the work: 30.1 kcal/mol. Energy above the relaxed shape: 28.8 kcal/mol

## CCCOC(=O)OCc1ccc(F)cc1

Positions:
C1 1.440 -2.156 -2.288
C2 0.199 -1.427 -2.836
C3 -1.044 -2.052 -2.311
O4 -1.125 -2.057 -0.882
C5 -1.471 -0.928 -0.358
O6 -1.791 0.129 -0.956
O7 -1.432 -1.043 0.948
C8 -1.750 0.212 1.726
C9 -0.501 1.079 1.809
C10 0.425 0.813 2.783
C11 1.609 1.583 2.838
C12 1.741 2.655 2.013
F13 2.832 3.370 2.094
C14 0.760 2.968 1.052
C15 -0.381 2.163 0.959
H16 2.355 -1.695 -2.716
H17 1.469 -3.203 -2.583
H18 1.479 -2.115 -1.206
H19 0.200 -1.472 -3.910
H20 0.230 -0.393 -2.534
H21 -1.940 -1.510 -2.713
H22 -1.145 -3.094 -2.598
H23 -2.581 0.706 1.223
H24 -2.060 -0.142 2.701
H25 0.354 -0.046 3.464
H26 2.367 1.377 3.546
H27 0.940 3.794 0.402
H28 -1.097 2.370 0.220

Relaxed positions:
C1 1.453 -2.143 -2.308
C2 0.215 -1.426 -2.826
C3 -1.072 -2.041 -2.320
O4 -1.132 -2.034 -0.880
C5 -1.498 -0.876 -0.341
O6 -1.820 0.119 -0.939
O7 -1.459 -1.012 0.986
C8 -1.742 0.198 1.721
C9 -0.529 1.072 1.825
C10 0.458 0.784 2.766
C11 1.600 1.568 2.864
C12 1.732 2.644 2.004
F13 2.832 3.410 2.095
C14 0.774 2.962 1.060
C15 -0.361 2.164 0.974
H16 2.359 -1.693 -2.710
H17 1.443 -3.195 -2.594
H18 1.505 -2.094 -1.221
H19 0.184 -1.465 -3.917
H20 0.233 -0.373 -2.549
H21 -1.944 -1.521 -2.711
H22 -1.129 -3.097 -2.577
H23 -2.567 0.719 1.242
H24 -2.050 -0.159 2.699
H25 0.333 -0.062 3.428
H26 2.375 1.363 3.589
H27 0.922 3.812 0.412
H28 -1.116 2.377 0.231

Forces:
C1 12.2 12.7 -18.2
C2 26.7 -14.6 21.2
C3 -45.2 6.7 -22.7
O4 10.8 -22.7 -17.6
C5 -25.2 92.9 -15.0
O6 17.0 -59.9 24.2
O7 -9.0 18.7 39.4
C8 18.4 -14.1 -23.7
C9 -50.8 -17.5 1.8
C10 42.4 -3.7 11.0
C11 -31.8 -18.0 8.7
C12 -37.6 -7.5 -26.9
F13 26.1 22.7 -1.4
C14 4.7 -14.0 15.2
C15 45.6 15.0 13.2
H16 -10.7 -5.0 10.5
H17 -4.3 -2.0 -0.8
H18 1.5 2.1 2.3
H19 -3.4 -0.1 -11.4
H20 -0.6 9.3 -0.2
H21 16.3 -10.5 10.2
H22 4.3 -2.6 1.6
H23 4.4 -0.3 0.2
H24 1.7 -5.2 -0.2
H25 -5.8 10.3 -9.7
H26 13.5 -4.8 13.2
H27 -1.4 10.0 -7.6
H28 -20.0 2.2 -17.2

Work:
C1 0.3
C2 0.3
C3 0.8
O4 -0.3
C5 2.6
O6 0.3
O7 1.2
C8 0.2
C9 0.8
C10 0.7
C11 0.4
C12 0.3
F13 0.5
C14 0.1
C15 0.6
H16 0.0
H17 0.1
H18 0.0
H19 0.1
H20 0.1
H21 0.0
H22 0.1
H23 0.0
H24 0.1
H25 0.2
H26 0.4
H27 0.1
H28 0.1

Sum of the work: 9.8 kcal/mol. Energy above the relaxed shape: 9.9 kcal/mol

## CP(C)[C@H](N)CCl

Positions:
C1 1.502 0.493 1.190
P2 -0.195 0.487 0.938
C3 -0.473 2.111 0.135
C4 -0.406 -0.557 -0.645
N5 -1.748 -0.481 -0.998
C6 0.187 -1.935 -0.167
Cl7 0.074 -3.015 -1.647
H8 1.783 1.350 1.948
H9 2.126 0.689 0.295
H10 1.907 -0.431 1.677
H11 -1.541 2.287 -0.299
H12 0.341 2.277 -0.694
H13 -0.296 2.980 0.839
H14 0.312 -0.147 -1.314
H15 -2.374 -0.886 -0.349
H16 -1.806 -1.083 -1.808
H17 -0.383 -2.411 0.673
H18 1.198 -1.923 0.090

Relaxed positions:
C1 1.555 0.569 1.232
P2 -0.265 0.537 0.969
C3 -0.466 2.153 0.130
C4 -0.361 -0.554 -0.537
N5 -1.740 -0.507 -0.998
C6 0.155 -1.945 -0.207
Cl7 0.054 -3.026 -1.633
H8 1.787 1.383 1.919
H9 2.102 0.733 0.302
H10 1.898 -0.356 1.693
H11 -1.463 2.203 -0.302
H12 0.273 2.292 -0.660
H13 -0.360 2.954 0.861
H14 0.272 -0.126 -1.321
H15 -2.356 -0.890 -0.290
H16 -1.848 -1.081 -1.827
H17 -0.440 -2.409 0.577
H18 1.201 -1.933 0.088

Forces:
C1 97.7 27.1 37.8
P2 -81.9 1.2 -13.6
C3 7.9 48.7 -29.0
C4 58.5 -11.8 106.7
N5 -9.8 -4.5 -54.3
C6 -63.2 -7.2 -28.9
Cl7 1.6 -2.6 13.3
H8 -14.7 -34.9 -31.5
H9 -6.9 -1.8 6.0
H10 -12.7 15.6 -9.4
H11 46.5 -16.7 16.2
H12 -37.3 -7.7 26.6
H13 -5.0 -24.7 -10.6
H14 1.1 7.9 -27.0
H15 -9.1 -7.1 26.1
H16 -14.3 1.6 -11.6
H17 6.1 10.3 -21.9
H18 35.3 6.7 5.0

Work:
C1 4.4
P2 2.7
C3 1.1
C4 7.1
N5 0.0
C6 1.6
Cl7 0.1
H8 -0.1
H9 0.1
H10 0.6
H11 2.5
H12 1.7
H13 0.4
H14 0.2
H15 0.7
H16 0.4
H17 0.9
H18 0.0

Sum of the work: 24.2 kcal/mol. Energy above the relaxed shape: 24.1 kcal/mol

## CC(=O)NCC(=O)NCC(=O)O

Positions:
C1 -0.085 -2.322 1.615
C2 0.788 -1.345 0.958
O3 1.357 -1.716 0.045
N4 1.063 -0.254 1.552
C5 1.878 0.876 0.905
C6 0.851 1.360 -0.098
O7 0.204 2.578 0.250
N8 0.663 0.868 -1.217
C9 -0.512 1.011 -1.995
C10 -1.736 0.637 -1.375
O11 -1.904 -0.030 -0.528
O12 -2.946 1.050 -2.093
H13 -1.021 -2.244 1.287
H14 -0.131 -2.091 2.896
H15 0.193 -3.297 1.615
H16 0.458 -0.054 2.380
H17 2.675 0.459 0.352
H18 2.216 1.600 1.632
H19 0.953 -0.081 -1.180
H20 -0.333 0.555 -3.072
H21 -0.619 2.191 -2.166
H22 -3.645 0.439 -1.631

Relaxed positions:
C1 -0.115 -2.355 1.715
C2 0.833 -1.432 1.003
O3 1.366 -1.733 -0.057
N4 1.050 -0.231 1.599
C5 1.766 0.825 0.906
C6 0.837 1.509 -0.085
O7 0.294 2.572 0.153
N8 0.634 0.799 -1.231
C9 -0.517 1.112 -2.025
C10 -1.792 0.577 -1.403
O11 -1.855 -0.091 -0.405
O12 -2.866 0.936 -2.124
H13 -1.096 -2.234 1.255
H14 -0.194 -2.136 2.778
H15 0.214 -3.379 1.571
H16 0.440 0.035 2.352
H17 2.620 0.380 0.402
H18 2.102 1.563 1.628
H19 0.950 -0.163 -1.203
H20 -0.419 0.691 -3.024
H21 -0.616 2.191 -2.121
H22 -3.637 0.562 -1.680

Forces:
C1 15.4 63.3 156.1
C2 -56.8 -53.7 111.3
O3 102.6 -53.4 -205.3
N4 7.8 126.8 91.9
C5 -65.8 -45.4 -9.6
C6 -40.3 274.3 174.5
O7 61.8 -138.4 -35.8
N8 -13.3 -106.2 -94.9
C9 40.1 114.4 -102.5
C10 -75.5 126.1 -213.7
O11 -16.7 -177.7 245.9
O12 7.6 -34.1 30.3
H13 -90.1 8.6 -29.5
H14 -2.7 -10.7 -81.8
H15 32.8 -60.5 -15.6
H16 25.3 7.1 -29.1
H17 25.4 -18.2 -3.5
H18 -10.5 2.9 -1.7
H19 20.4 -30.4 -14.9
H20 -14.9 17.6 55.4
H21 3.9 -55.5 1.7
H22 43.3 43.0 -29.3

Work:
C1 6.5
C2 3.6
O3 11.4
N4 3.6
C5 4.8
C6 21.9
O7 4.9
N8 4.5
C9 7.2
C10 1.3
O11 20.1
O12 1.8
H13 3.9
H14 5.2
H15 3.2
H16 0.5
H17 -0.1
H18 0.5
H19 1.4
H20 3.2
H21 0.0
H22 3.5

Sum of the work: 113.0 kcal/mol. Energy above the relaxed shape: 118.1 kcal/mol

## CC(=O)NC(=O)CC(=O)[C@H]1CO1

Positions:
C1 0.404 1.493 -3.071
C2 0.714 -0.068 -2.634
O3 1.457 -0.722 -3.218
N4 0.124 -0.510 -1.447
C5 -0.630 0.206 -0.596
O6 -0.989 1.377 -0.521
C7 -1.155 -0.713 0.611
C8 0.027 -1.406 1.316
O9 0.729 -2.266 0.874
C10 0.354 -0.818 2.719
C11 0.239 0.574 2.951
O12 -0.867 -0.227 3.391
H13 0.754 2.156 -2.262
H14 -0.668 1.579 -3.097
H15 0.899 1.589 -4.007
H16 0.379 -1.456 -1.213
H17 -1.842 -0.164 1.235
H18 -1.693 -1.614 0.089
H19 0.987 -1.422 3.348
H20 -0.090 1.283 2.140
H21 0.815 1.082 3.688

Relaxed positions:
C1 0.413 1.407 -3.064
C2 0.738 0.010 -2.632
O3 1.478 -0.725 -3.241
N4 0.140 -0.484 -1.462
C5 -0.669 0.166 -0.559
O6 -0.988 1.332 -0.625
C7 -1.156 -0.731 0.572
C8 0.004 -1.342 1.333
O9 0.713 -2.189 0.834
C10 0.293 -0.826 2.701
C11 0.209 0.622 2.948
O12 -0.798 -0.260 3.422
H13 0.728 2.122 -2.309
H14 -0.661 1.532 -3.179
H15 0.925 1.586 -4.003
H16 0.424 -1.426 -1.227
H17 -1.795 -0.139 1.217
H18 -1.727 -1.555 0.144
H19 0.982 -1.431 3.277
H20 -0.099 1.284 2.146
H21 0.850 1.045 3.708

Forces:
C1 1.9 -62.7 48.6
C2 -58.4 138.1 35.8
O3 66.7 -74.7 -57.7
N4 6.5 10.8 -27.0
C5 -50.0 1.1 87.2
O6 24.5 -22.9 -32.9
C7 10.7 -57.1 -61.0
C8 -12.1 52.6 51.4
O9 4.5 -16.7 -20.8
C10 -38.2 -32.6 -20.8
C11 -38.6 61.6 -29.4
O12 43.2 -15.9 -4.3
H13 0.6 -6.8 -13.3
H14 -7.5 7.0 -7.9
H15 6.0 8.6 -14.3
H16 -2.8 -5.4 8.8
H17 4.8 2.0 3.8
H18 14.6 38.3 22.3
H19 -0.3 -3.5 2.2
H20 14.7 -21.2 12.9
H21 9.2 -0.6 16.5

Work:
C1 2.9
C2 4.7
O3 1.5
N4 0.4
C5 2.6
O6 2.2
C7 1.7
C8 2.3
O9 -0.3
C10 1.5
C11 2.1
O12 1.7
H13 0.4
H14 0.1
H15 0.0
H16 -0.2
H17 0.1
H18 1.5
H19 -0.1
H20 0.0
H21 0.3

Sum of the work: 25.5 kcal/mol. Energy above the relaxed shape: 26.6 kcal/mol

## O=C1C=C(S)C(=O)O1

Positions:
O1 -2.840 0.264 0.110
C2 -1.645 0.163 0.014
C3 -0.574 0.371 0.968
C4 0.590 0.062 0.357
S5 2.237 0.131 0.942
C6 0.281 -0.358 -1.041
O7 1.022 -0.693 -1.872
O8 -1.084 -0.330 -1.173
H9 -0.749 0.695 1.962
H10 2.726 -0.291 -0.268

Relaxed positions:
O1 -2.822 0.277 0.123
C2 -1.647 0.140 0.009
C3 -0.561 0.362 0.976
C4 0.598 0.069 0.367
S5 2.226 0.109 0.920
C6 0.276 -0.357 -1.033
O7 1.034 -0.697 -1.886
O8 -1.078 -0.297 -1.196
H9 -0.745 0.702 1.980
H10 2.719 -0.307 -0.257

Forces:
O1 26.7 3.7 2.0
C2 -35.1 -15.4 -11.3
C3 19.4 -2.5 -8.5
C4 6.9 10.6 19.0
S5 -10.0 -7.3 -22.7
C6 -40.0 11.2 44.8
O7 36.6 -16.0 -44.8
O8 1.0 5.6 -6.6
H9 -1.8 5.3 12.9
H10 -3.7 4.7 15.1

Work:
O1 0.3
C2 0.2
C3 0.1
C4 0.2
S5 0.4
C6 0.3
O7 0.6
O8 0.2
H9 0.1
H10 0.1

Sum of the work: 2.4 kcal/mol. Energy above the relaxed shape: 2.4 kcal/mol